Isomers, calculated (isolated molecules, 298.15 K):

C9H13NO2 (±0.5 kcal/mol)

{"isomer": "CC(C)(C)[C@@H]1C[C@H](C#N)C(=O)O1", "enthalpy_above_the_lowest_of_these_kcal_per_mol": 0.0}
{"isomer": "CC(C)(C)[C@@H]1C[C@@H](C#N)OC1=O", "enthalpy_above_the_lowest_of_these_kcal_per_mol": 2.7}
{"isomer": "CC(=O)N1C[C@@H](C2CC2)CC1=O", "enthalpy_above_the_lowest_of_these_kcal_per_mol": 4.2}
{"isomer": "CC(C)C(=O)CCC(=O)CC#N", "enthalpy_above_the_lowest_of_these_kcal_per_mol": 8.6}
{"isomer": "CC#CC(=O)CCC(=O)N(C)C", "enthalpy_above_the_lowest_of_these_kcal_per_mol": 41.2}
{"isomer": "C#CCC(=O)CCC(=O)N(C)C", "enthalpy_above_the_lowest_of_these_kcal_per_mol": 42.2}

C7H11NO2 (±0.2 kcal/mol)

{"isomer": "O/N=C/[C@@]12COCC[C@@H]1C2", "enthalpy_above_the_lowest_of_these_kcal_per_mol": 0.0}
{"isomer": "O/N=C\\[C@@]12COCC[C@@H]1C2", "enthalpy_above_the_lowest_of_these_kcal_per_mol": 0.6}
{"isomer": "O/N=C\\[C@@]12COCC[C@H]1C2", "enthalpy_above_the_lowest_of_these_kcal_per_mol": 35.1}

C8H14OS (±0.2 kcal/mol)

{"isomer": "S[C@@H]1CCC[C@@H](C2CC2)O1", "enthalpy_above_the_lowest_of_these_kcal_per_mol": 0.0}
{"isomer": "S[C@@H]1CCC[C@H](C2CC2)O1", "enthalpy_above_the_lowest_of_these_kcal_per_mol": 0.8}

C11H8F3NO2 (±0.7 kcal/mol)

{"isomer": "CC(=O)Oc1cccc2cc(C(F)(F)F)[nH]c12", "enthalpy_above_the_lowest_of_these_kcal_per_mol": 0.0}
{"isomer": "C#Cc1cccc(NC(=O)COC(F)(F)F)c1", "enthalpy_above_the_lowest_of_these_kcal_per_mol": 40.2}
{"isomer": "C=C(/C=C/[N+](=O)[O-])c1ccc(C(F)(F)F)cc1", "enthalpy_above_the_lowest_of_these_kcal_per_mol": 92.5}

C8H9NO2 (±0.2 kcal/mol)

{"isomer": "N#CC/C=C/[C@@H]1C[C@H]1C(=O)O", "enthalpy_above_the_lowest_of_these_kcal_per_mol": 0.0}
{"isomer": "N#CC/C=C/[C@@H]1C[C@@H]1C(=O)O", "enthalpy_above_the_lowest_of_these_kcal_per_mol": 0.2}
{"isomer": "N#CC/C=C\\[C@@H]1C[C@H]1C(=O)O", "enthalpy_above_the_lowest_of_these_kcal_per_mol": 0.8}
{"isomer": "N#CC/C=C\\[C@@H]1C[C@@H]1C(=O)O", "enthalpy_above_the_lowest_of_these_kcal_per_mol": 2.3}

C16H25F3N2O2 (±1 kcal/mol)

{"isomer": "O=C[C@@H]1C[C@@H](O[C@H]2CNC[C@H]3CCCC[C@@H]3C2)[C@H](C(F)(F)F)N1", "enthalpy_above_the_lowest_of_these_kcal_per_mol": 0.0}
{"isomer": "FC(F)[C@@H]1CCC[C@@H](OC[C@]23NCOC[C@]24[C@H](CN3)C[C@H]4F)C1", "enthalpy_above_the_lowest_of_these_kcal_per_mol": 28.7}

C11H11FO2S (±0.2 kcal/mol)

{"isomer": "C=C(/C=C/S(C)(=O)=O)c1ccc(F)cc1", "enthalpy_above_the_lowest_of_these_kcal_per_mol": 0.0}
{"isomer": "C=C(/C=C\\S(C)(=O)=O)c1ccc(F)cc1", "enthalpy_above_the_lowest_of_these_kcal_per_mol": 5.4}

C11H14Si (±0.5 kcal/mol)

{"isomer": "C#Cc1ccccc1[Si](C)(C)C", "enthalpy_above_the_lowest_of_these_kcal_per_mol": 0.0}
{"isomer": "CC#CC[SiH2]c1ccc(C)cc1", "enthalpy_above_the_lowest_of_these_kcal_per_mol": 19.1}